# Bonds broken and formed (calculated, isolated molecules, 298.15 K, bond dissociation enthalpies in kcal/mol, ±0.5 kcal/mol)

FC(F)c1ccncn1 + ClCl → Cl + FC(F)c1ccnc(Cl)n1; broken H-C in FC(F)c1ccncn1 109.5, Cl-Cl in ClCl 57.8; formed H-Cl in Cl 103.0, C-Cl in FC(F)c1ccnc(Cl)n1 93.5; ΔH 167.3 - 196.5 = -29.2 kcal/mol

FCc1ccncn1 + [H][H] → c1cncnc1 + CF; broken C-C in FCc1ccncn1 100.2, H-H in [H][H] 104.1; formed C-H in c1cncnc1 106.6, C-H in CF 101.0; ΔH 204.3 - 207.6 = -3.3 kcal/mol

FCc1ncccn1 + CCl → C + FC(Cl)c1ncccn1; broken H-C in FCc1ncccn1 88.4, C-Cl in CCl 83.6; formed H-C in C 104.7, C-Cl in FC(Cl)c1ncccn1 72.7; ΔH 172.0 - 177.4 = -5.4 kcal/mol

Fc1ccnc(Br)n1 + N → Nc1cc(F)nc(Br)n1 + [H][H]; broken C-H in Fc1ccnc(Br)n1 108.9, N-H in N 107.2; formed C-N in Nc1cc(F)nc(Br)n1 110.6, H-H in [H][H] 104.1; ΔH 216.1 - 214.7 = 1.4 kcal/mol

Fc1ccncn1 + Br → Brc1ccncn1 + F; broken C-F in Fc1ccncn1 126.1, Br-H in Br 87.2; formed C-Br in Brc1ccncn1 76.6, F-H in F 136.3; ΔH 213.3 - 212.9 = 0.4 kcal/mol

N#CCc1ncccn1 + C → CCC#N + c1cncnc1; broken C-C in N#CCc1ncccn1 93.0, C-H in C 104.7; formed C-C in CCC#N 83.7, C-H in c1cncnc1 108.9; ΔH 197.7 - 192.6 = 5.1 kcal/mol